Reaction energies (calculated, isolated molecules, 298.15 K, ±0.8 kcal/mol):

reaction: type | ΔH (kcal/mol) | Gibbs energy of reaction (kcal/mol)
O=Cc1ccc(C(F)F)cc1 + NO (hydroxylamine) -> ON=Cc1ccc(C(F)F)cc1 + O (water): oxime formation | -13.0 | -11.7
C#Cc1cccc(NC(=O)CCC)c1 + ClCl (chlorine) -> C#Cc1cccc(NC(=O)CC(C)Cl)c1 + Cl (hydrogen chloride): chlorination of a saturated carbon | -31.3 | -30.4
N#CCc1ccc(C(N)=O)cc1 + O[N+](=O)[O-] (nitric acid) -> N#CCc1ccc(C(N)=O)c([N+](=O)[O-])c1 + O (water): nitration of the aromatic ring with nitric acid | -23.8 | -22.1
C#CC(N)C(=O)NCN(C)C + C (methane) -> C#C (acetylene) + CC(N)C(=O)NCN(C)C: exchange of groups with methane | 2.4 | 2.4
CC(C)c1cccc(C=CCC=O)c1 + ClCl (chlorine) -> CC(C)c1cc(C=CCC=O)ccc1Cl + Cl (hydrogen chloride): chlorination of the aromatic ring | -29.6 | -28.5
C=CCOC(=O)c1cc(OC(F)(F)F)c[nH]1 + O (water) -> O=C(OCCCO)c1cc(OC(F)(F)F)c[nH]1: addition of water to the C=C bond | -9.7 | 1.6